Geometry and vibrations (computed, isolated molecules, Å, at the energy minimum)

C=C/C=C\C=C/c1ccc([N+](=O)[O-])cc1, C12H11NO2

26
C=C/C=C\C=C/c1ccc([N+](=O)[O-])cc1 C12H11NO2
C 2.089 1.006 2.118
H 3.559 -0.596 2.332
O -4.843 0.074 -3.190
H 1.908 2.034 2.408
C -2.747 0.157 -2.239
H 0.297 0.973 1.052
N -3.834 0.745 -3.027
C -0.555 0.323 -1.312
H 5.095 0.650 3.740
H -1.488 1.861 -2.504
C -1.581 0.884 -2.057
H -3.828 -1.654 -1.892
O -3.666 1.870 -3.474
C 0.378 -1.583 0.039
H 0.476 -2.654 -0.095
C 1.164 0.396 1.343
C -0.690 -0.951 -0.745
C 1.215 -0.986 0.913
H 0.372 0.864 -1.194
C 3.323 0.423 2.609
C -1.873 -1.665 -0.978
H 1.959 -1.620 1.377
H -1.980 -2.659 -0.565
C -2.910 -1.117 -1.716
C 4.181 1.100 3.383
H 3.981 2.123 3.673

Vibrational wavenumbers, cm⁻¹: 27, 38, 52, 87, 112, 125, 165, 188, 260, 289, 329, 342, 378, 419, 443, 516, 535, 556, 636, 647, 660, 704, 740, 768, 788, 810, 835, 856, 870, 889, 928, 931, 976, 988, 998, 1005, 1028, 1034, 1045, 1122, 1134, 1173, 1200, 1216, 1252, 1283, 1325, 1333, 1344, 1384, 1388, 1430, 1439, 1491, 1533, 1580, 1606, 1645, 1646, 1665, 1677, 3149, 3154, 3157, 3175, 3182, 3189, 3190, 3206, 3235, 3235, 3247
Zero-point energy: 5.516 eV
Entropy at 298.15 K (vibrations below 60 cm^-1 counted as 60): 490.0 J/(mol K)
Rotational constants (GHz): 1.870, 0.210, 0.192

C=CC/C=C/C=C/C=C\B(O)O, C9H13BO2

25
C=CC/C=C/C=C/C=C\B(O)O C9H13BO2
H 2.110 -2.683 -5.291
C -0.143 0.591 1.427
H 1.491 1.459 2.510
C 0.628 -0.002 -2.136
H -1.159 0.225 1.486
C 0.521 0.553 0.254
H 0.113 0.215 -4.197
C 0.469 1.109 2.631
C -0.100 1.192 3.855
H -3.257 0.032 3.808
H 1.652 0.359 -2.166
C -0.042 0.039 -0.975
H 1.586 -0.956 -5.689
H -0.970 -0.820 -3.268
C 0.077 -0.550 -3.418
H 0.846 -2.607 -3.216
H 1.541 0.925 0.211
H 0.534 1.612 4.632
C 0.855 -1.749 -3.880
C 1.555 -1.800 -5.011
H -1.063 -0.327 -0.935
O -2.422 0.234 3.381
H -1.314 1.280 6.147
O -1.974 0.905 5.565
B -1.535 0.764 4.273

Vibrational wavenumbers, cm⁻¹: 26, 36, 49, 78, 93, 104, 166, 213, 234, 262, 270, 348, 395, 414, 438, 476, 514, 519, 582, 654, 662, 683, 782, 792, 829, 895, 910, 936, 949, 967, 1007, 1014, 1021, 1041, 1042, 1064, 1100, 1132, 1181, 1217, 1247, 1281, 1304, 1315, 1322, 1325, 1328, 1358, 1424, 1456, 1466, 1481, 1616, 1665, 1686, 1696, 3027, 3075, 3110, 3133, 3136, 3138, 3142, 3147, 3154, 3200, 3236, 3852, 3896
Zero-point energy: 5.598 eV
Entropy at 298.15 K (vibrations below 60 cm^-1 counted as 60): 488.2 J/(mol K)
Rotational constants (GHz): 3.466, 0.222, 0.213

C=CC/C=C/C=C\C=C\B(O)O, C9H13BO2

25
C=CC/C=C/C=C\C=C\B(O)O C9H13BO2
H -1.200 -3.088 -5.183
C 1.137 -0.972 0.639
O -0.963 3.072 4.934
C 0.768 -1.104 -1.778
H 1.472 -0.892 2.703
H -0.298 1.271 1.346
C 0.057 1.272 3.403
C 0.171 -0.662 -3.080
H 0.335 -2.089 -5.429
B -0.786 2.546 3.682
H -0.388 0.263 -2.919
C 0.557 -0.496 -0.601
C 0.200 0.762 2.163
C -0.735 -1.712 -3.656
H 1.754 -1.860 0.559
H 1.393 -1.992 -1.809
H -1.600 -1.977 -3.058
H -1.876 3.957 2.937
H -0.517 2.573 5.618
C -0.523 -2.331 -4.816
C 0.979 -0.420 1.862
H 0.963 -0.447 -3.800
H 0.561 0.754 4.216
O -1.388 3.186 2.640
H -0.073 0.385 -0.575

Vibrational wavenumbers, cm⁻¹: 26, 36, 50, 74, 95, 129, 146, 178, 191, 261, 290, 346, 380, 424, 460, 483, 507, 522, 564, 634, 655, 684, 775, 848, 855, 876, 904, 937, 946, 968, 1006, 1010, 1020, 1028, 1034, 1043, 1073, 1133, 1170, 1221, 1246, 1274, 1294, 1319, 1321, 1336, 1358, 1373, 1422, 1452, 1456, 1480, 1617, 1665, 1686, 1696, 3027, 3075, 3112, 3138, 3142, 3146, 3154, 3162, 3166, 3178, 3236, 3863, 3898
Zero-point energy: 5.596 eV
Entropy at 298.15 K (vibrations below 60 cm^-1 counted as 60): 491.3 J/(mol K)
Rotational constants (GHz): 2.301, 0.241, 0.222

C=CC/C=C/C=C/C=C\C, C10H14

24
C=CC/C=C/C=C/C=C\C C10H14
C -0.483 0.534 -0.472
C -0.544 -1.918 2.509
C -1.463 -4.229 2.825
H -2.136 -3.885 3.600
H -1.493 -5.278 2.570
H 2.209 4.461 -2.487
H 2.527 2.854 -1.840
H -1.098 2.021 -2.580
H 1.357 1.495 -0.748
H 0.217 3.546 -3.787
H -1.204 -1.690 3.350
H 0.473 -1.658 2.810
C -0.629 -3.389 2.215
H -1.943 -1.208 0.954
H 0.030 -3.759 1.437
C 0.682 3.039 -2.950
H 2.726 3.176 -3.561
C 2.110 3.393 -2.686
H -1.502 0.421 -0.828
C 0.341 1.388 -1.111
C -0.927 -1.092 1.319
H 0.920 -0.138 1.039
C -0.072 2.167 -2.260
C -0.099 -0.252 0.680

Vibrational wavenumbers, cm⁻¹: 30, 55, 88, 95, 102, 120, 199, 222, 260, 282, 368, 403, 451, 473, 513, 623, 672, 734, 822, 883, 905, 933, 936, 950, 952, 992, 1020, 1022, 1040, 1058, 1072, 1131, 1152, 1190, 1224, 1258, 1284, 1303, 1322, 1326, 1331, 1355, 1414, 1450, 1456, 1480, 1491, 1498, 1637, 1687, 1693, 1699, 3026, 3036, 3074, 3091, 3134, 3134, 3139, 3142, 3144, 3146, 3154, 3163, 3170, 3236
Zero-point energy: 5.669 eV
Entropy at 298.15 K (vibrations below 60 cm^-1 counted as 60): 453.1 J/(mol K)
Rotational constants (GHz): 6.318, 0.322, 0.316

C=CC/C=C/C=C\C=C\C, C10H14

24
C=CC/C=C/C=C\C=C\C C10H14
H -1.793 3.203 0.934
H 1.050 0.591 -2.165
C -0.665 4.894 1.425
C 0.564 -1.381 -1.672
C 0.265 2.566 1.404
C 0.697 -0.069 -1.382
H 1.161 3.066 1.779
H 0.051 -0.059 0.706
H -0.705 -4.423 0.758
H 0.291 5.304 1.725
C 0.110 -2.420 -0.769
H 0.818 -1.705 -2.675
H 0.919 2.504 -0.704
C 0.003 -3.707 -1.132
H -1.480 5.588 1.281
C 0.409 0.561 -0.108
C 0.568 1.875 0.109
H 0.272 -3.981 -2.147
C -0.465 -4.803 -0.233
H -0.030 1.820 2.146
H -0.158 -2.144 0.245
H 0.297 -5.577 -0.128
C -0.826 3.585 1.243
H -1.354 -5.288 -0.639

Vibrational wavenumbers, cm⁻¹: 31, 59, 91, 99, 110, 166, 204, 211, 225, 300, 367, 374, 452, 488, 504, 628, 683, 755, 832, 854, 902, 935, 938, 948, 958, 992, 1013, 1020, 1049, 1063, 1072, 1116, 1138, 1190, 1235, 1261, 1292, 1305, 1320, 1324, 1336, 1353, 1417, 1452, 1456, 1480, 1488, 1500, 1629, 1686, 1697, 1700, 3026, 3030, 3073, 3090, 3118, 3138, 3140, 3141, 3145, 3153, 3155, 3163, 3171, 3236
Zero-point energy: 5.671 eV
Entropy at 298.15 K (vibrations below 60 cm^-1 counted as 60): 451.6 J/(mol K)
Rotational constants (GHz): 4.021, 0.358, 0.339

C=CC/C=C/C=C/C=C/C(=O)O, C10H12O2

24
C=CC/C=C/C=C/C=C/C(=O)O C10H12O2
C 1.456 -0.678 1.371
H -2.083 -0.780 -2.212
O -3.964 -0.558 -3.907
H -0.216 -1.195 -0.674
C -2.268 0.164 -1.713
H 0.252 1.040 1.438
H 2.321 -1.110 3.272
O -5.064 1.372 -3.596
H 4.628 -1.737 3.184
C 2.363 -0.328 2.511
C 3.786 -0.171 2.057
C 4.791 -0.943 2.467
C -1.418 0.528 -0.608
C -3.280 0.925 -2.162
C -0.407 -0.251 -0.172
H 1.655 -1.617 0.863
H -5.550 0.998 -4.342
H -1.612 1.474 -0.113
H 2.013 0.599 2.971
H -3.524 1.879 -1.715
C -4.099 0.474 -3.295
H 5.798 -0.799 2.104
C 0.450 0.097 0.938
H 3.973 0.616 1.334

Vibrational wavenumbers, cm⁻¹: 27, 41, 62, 71, 86, 148, 158, 179, 235, 262, 296, 339, 402, 418, 464, 510, 576, 600, 656, 672, 738, 817, 865, 898, 910, 939, 948, 955, 958, 998, 1020, 1037, 1068, 1127, 1139, 1165, 1196, 1224, 1249, 1285, 1306, 1314, 1324, 1325, 1330, 1363, 1406, 1456, 1480, 1639, 1678, 1688, 1699, 1793, 3029, 3077, 3140, 3143, 3144, 3149, 3154, 3156, 3167, 3200, 3238, 3778
Zero-point energy: 5.326 eV
Entropy at 298.15 K (vibrations below 60 cm^-1 counted as 60): 481.4 J/(mol K)
Rotational constants (GHz): 5.144, 0.194, 0.191